## Enthalpies of isomers, calculated (isolated molecules, 298.15 K)

### C10H8ClN5O (±0.3 kcal/mol)

| isomer | ΔH relative to the lowest isomer listed (kcal/mol) |
| --- | --- |
| OCc1cc(Cl)nnc1/C=N/c1ncccn1 | 0.0 |
| OCc1cc(Cl)nnc1/C=N\c1ncccn1 | 6.4 |

### C5H9NO2S (±0.4 kcal/mol)

| isomer | ΔH relative to the lowest isomer listed (kcal/mol) |
| --- | --- |
| C/N=C(\CS)CC(=O)O | 0.0 |
| CSC/C=N/CC(=O)O | 2.9 |
| C/N=C(\S)COC(C)=O | 3.9 |
| CC(=O)OC/N=C/CS | 7.1 |
| CS(=O)(=O)CCCC#N | 9.5 |
| COC(=O)C/C=N/CS | 12.2 |
| COC(=O)C/N=C/CS | 12.8 |
| C/N=C(/C=O)C[S@](C)=O | 36.8 |

### C13H14 (±0.6 kcal/mol)

| isomer | ΔH relative to the lowest isomer listed (kcal/mol) |
| --- | --- |
| CCc1ccc2cccc(C)c2c1 | 0.0 |
| Cc1ccc(C2C=CCC=C2)cc1 | 29.1 |
| C[C@@H]1C=C[C@H](c2ccccc2)C=C1 | 30.1 |
| C(#CC1CCCC1)c1ccccc1 | 47.1 |
| CC#C/C=C\Cc1ccc(C)cc1 | 56.0 |
| C=CC=C=CCCc1ccccc1 | 59.9 |
| C=CCC#CCCc1ccccc1 | 62.9 |
| C#C[C@H]1CC[C@@H]1c1ccc(C)cc1 | 65.5 |
| C(=CCc1ccccc1)=CC1CC1 | 70.2 |
| C#CC[C@H]1C[C@@H]1Cc1ccccc1 | 71.0 |
| C#CC[C@H](c1ccccc1)C1CC1 | 71.8 |
| C=CC[C@H]1C=C1c1ccc(C)cc1 | 76.9 |

### C12H12O3 (±0.2 kcal/mol)

| isomer | ΔH relative to the lowest isomer listed (kcal/mol) |
| --- | --- |
| O=C[C@H](/C=C/c1ccccc1)CC(=O)O | 0.0 |
| O=C[C@H](/C=C\c1ccccc1)CC(=O)O | 2.2 |

### C8H15NO3S (±0.2 kcal/mol)

| isomer | ΔH relative to the lowest isomer listed (kcal/mol) |
| --- | --- |
| CS(=O)(=O)[C@H]1CCC[C@H](C(N)=O)C1 | 0.0 |
| CS(=O)(=O)[C@H]1CCC[C@@H](C(N)=O)C1 | 0.5 |

### C6H11N (±0.17 kcal/mol)

| isomer | ΔH relative to the lowest isomer listed (kcal/mol) |
| --- | --- |
| C/C=C/[C@H]1C[C@H]1N | 0.0 |
| C/C=C/[C@H]1C[C@@H]1N | 0.3 |
| C/C=C\[C@H]1C[C@H]1N | 1.1 |
| C/C=C\[C@H]1C[C@@H]1N | 1.8 |

### C5H7F3O4S (±0.6 kcal/mol)

| isomer | ΔH relative to the lowest isomer listed (kcal/mol) |
| --- | --- |
| CSCOC(=O)OCOC(F)(F)F | 0.0 |
| CS(=O)(=O)CC(=O)OCC(F)(F)F | 3.8 |
| CS(=O)(=O)CC(=O)COC(F)(F)F | 13.2 |
| C[S@](=O)COC(=O)OCC(F)(F)F | 17.5 |

### C6H11BrO2 (±0.19 kcal/mol)

| isomer | ΔH relative to the lowest isomer listed (kcal/mol) |
| --- | --- |
| OC[C@H]1CCO[C@@H](Br)C1 | 0.0 |
| OC[C@H]1CCO[C@H](Br)C1 | 3.2 |